# Proton affinities of CC(=O)NC=CCC#N, computed (isolated molecules, 298.15 K, from a machine-learned potential, ±2 kJ/mol)

ion formed: atom; proton affinity (kJ/mol)
CC(=[OH+])NC=CCC#N: O; 883.9
CC(=O)NC=CCC#[NH+]: N; 804.8